Computed bond dissociation enthalpies of CSCC=CCC1CC1 (gas phase, 298.15 K, from a machine-learned potential, ±0.5 kcal/mol)

bond: radicals formed | bond dissociation enthalpy (kcal/mol)
C-S: [CH3] + [S]CC=CCC1CC1 | 74.9
C-S: C[S] + [CH2]C=CCC1CC1 | 59.7
C-C: [CH2]SC + [CH]=CCC1CC1 | 94.7
C-C: [CH]=CCSC + [CH2]C1CC1 | 98.7
C-C: [CH2]C=CCSC + [CH]1CC1 | 83.9
C-H: [CH2]SCC=CCC1CC1 + [H] | 93.9
C-H: CS[CH]C=CCC1CC1 + [H] | 83.4
C-H: CSC[C]=CCC1CC1 + [H] | 109.8
C-H: CSCC=[C]CC1CC1 + [H] | 108.7
C-H: CSCC=C[CH]C1CC1 + [H] | 83.4
C-H: CSCC=CC[C]1CC1 + [H] | 106.5
C-H: CSCC=CCC1[CH]C1 + [H] | 108.8